Heats of reaction, computed (isolated molecules, 298.15 K, ±4 kJ/mol)

reaction: type; heat of reaction (kJ/mol)
Nc1ccc(C2CCC(S)CC2)cc1 + ClCl -> Nc1ccc(C2CCC(S)CC2)c(Cl)c1 + Cl: chlorination of the aromatic ring; -122